Conformers (computed, isolated molecules, atoms numbered as in the SMILES, hydrogens last, ±0.004 eV)

**CC/C=C\N[C@](O)(F)n1nnc(CCl)n1**

conformer: shape | ΔE (eV)
- 1: C1-C2-C3-C4 -88°; C3-C4-N5-C6 -136°; C4-N5-C6-O7 -57°; N5-C6-O7-H24 154°; N5-C6-N9-N10 -144°; hydrogen bond O7-H···N10 2.12 Å | 0.000
- 2: C1-C2-C3-C4 -116°; C3-C4-N5-C6 152°; C4-N5-C6-O7 59°; N5-C6-O7-H24 179°; N5-C6-N9-N10 -154° | 0.061
- 3: C1-C2-C3-C4 114°; C3-C4-N5-C6 -139°; C4-N5-C6-O7 -61°; N5-C6-O7-H24 -49°; N5-C6-N9-N10 -144° | 0.118
- 4: C1-C2-C3-C4 -123°; C3-C4-N5-C6 151°; C4-N5-C6-O7 -53°; N5-C6-O7-H24 160°; N5-C6-N9-N10 -150°; hydrogen bond O7-H···N10 2.13 Å | 0.126
- 5: C1-C2-C3-C4 -90°; C3-C4-N5-C6 -138°; C4-N5-C6-O7 -61°; N5-C6-O7-H24 -50°; N5-C6-N9-N10 -142° | 0.130

**CC/C=C/c1c(P(C)C)nnc2c1cc(OC(F)(F)F)n2C#N**

- 1: C1-C2-C3-C4 -120°; C3-C4-C5-C6 144°; C5-C6-P7-C8 -77°; C14-C15-O16-C17 0°; C15-O16-C17-F18 -61° | 0.000
- 2: C1-C2-C3-C4 -116°; C3-C4-C5-C6 -144°; C5-C6-P7-C8 177°; C14-C15-O16-C17 3°; C15-O16-C17-F18 60° | 0.001
- 3: C1-C2-C3-C4 -116°; C3-C4-C5-C6 -145°; C5-C6-P7-C8 77°; C14-C15-O16-C17 -53°; C15-O16-C17-F18 -55° | 0.014
- 4: C1-C2-C3-C4 119°; C3-C4-C5-C6 -146°; C5-C6-P7-C8 -142°; C14-C15-O16-C17 -5°; C15-O16-C17-F18 61° | 0.027
- 5: C1-C2-C3-C4 -119°; C3-C4-C5-C6 -147°; C5-C6-P7-C8 -138°; C14-C15-O16-C17 3°; C15-O16-C17-F18 -61° | 0.030

**CC/C=C\c1c(P(C)C)nnc2c1cc(OC(F)(F)F)n2C#N**

- 1: C1-C2-C3-C4 123°; C3-C4-C5-C6 -129°; C5-C6-P7-C8 76°; C14-C15-O16-C17 0°; C15-O16-C17-F18 -60° | 0.000
- 2: C1-C2-C3-C4 122°; C3-C4-C5-C6 -129°; C5-C6-P7-C8 78°; C14-C15-O16-C17 75°; C15-O16-C17-F18 55° | 0.018
- 3: C1-C2-C3-C4 -130°; C3-C4-C5-C6 -126°; C5-C6-P7-C8 77°; C14-C15-O16-C17 -74°; C15-O16-C17-F18 -175° | 0.023
- 4: C1-C2-C3-C4 -130°; C3-C4-C5-C6 -125°; C5-C6-P7-C8 173°; C14-C15-O16-C17 -5°; C15-O16-C17-F18 -179° | 0.072

**CC/C=C/c1ncc(CS(=O)(=O)Nc2nnn[nH]2)cc1[N+](=O)[O-]**

- 1: C1-C2-C3-C4 -118°; C3-C4-C5-N6 11°; C7-C8-C9-S10 -97°; C8-C9-S10-O11 -56°; C9-S10-N13-C14 -77°; hydrogen bond N18-H···O11 2.22 Å | 0.000
- 2: C1-C2-C3-C4 -120°; C3-C4-C5-N6 1°; C7-C8-C9-S10 -81°; C8-C9-S10-O11 54°; C9-S10-N13-C14 74°; hydrogen bond N18-H···O11 2.23 Å | 0.018
- 3: C1-C2-C3-C4 -119°; C3-C4-C5-N6 3°; C7-C8-C9-S10 -99°; C8-C9-S10-O11 173°; C9-S10-N13-C14 66°; hydrogen bond N18-H···O11 2.28 Å | 0.044
- 4: C1-C2-C3-C4 122°; C3-C4-C5-N6 6°; C7-C8-C9-S10 -81°; C8-C9-S10-O11 54°; C9-S10-N13-C14 -66°; hydrogen bond N18-H···O12 2.29 Å | 0.054
- 5: C1-C2-C3-C4 0°; C3-C4-C5-N6 -1°; C7-C8-C9-S10 -90°; C8-C9-S10-O11 -176°; C9-S10-N13-C14 -65° | 0.060

**CCCC(=O)[C@]1(C)CCC[C@H](P(C)C)[C@H](S(N)(=O)=O)C1**

- 1: C1-C2-C3-C4 179°; C2-C3-C4-O5 -18°; C3-C4-C6-C7 -71°; C10-C11-P12-C13 -61°; C11-C15-S16-N17 45° | 0.000
- 2: C1-C2-C3-C4 180°; C2-C3-C4-O5 -12°; C3-C4-C6-C7 42°; C10-C11-P12-C13 -54°; C11-C15-S16-N17 -77° | 0.018
- 3: C1-C2-C3-C4 73°; C2-C3-C4-O5 5°; C3-C4-C6-C7 163°; C10-C11-P12-C13 145°; C11-C15-S16-N17 163° | 0.020
- 4: C1-C2-C3-C4 -178°; C2-C3-C4-O5 12°; C3-C4-C6-C7 -36°; C10-C11-P12-C13 63°; C11-C15-S16-N17 -48° | 0.056
- 5: C1-C2-C3-C4 -69°; C2-C3-C4-O5 -22°; C3-C4-C6-C7 -76°; C10-C11-P12-C13 49°; C11-C15-S16-N17 159° | 0.075

**CCCC(=O)[C@]1(C)CCC[C@H](P(C)C)[C@@H](S(N)(=O)=O)C1**

- 1: C1-C2-C3-C4 -67°; C2-C3-C4-O5 -35°; C3-C4-C6-C7 -65°; C10-C11-P12-C13 67°; C11-C15-S16-N17 -79° | 0.000
- 2: C1-C2-C3-C4 178°; C2-C3-C4-O5 -16°; C3-C4-C6-C7 -67°; C10-C11-P12-C13 -53°; C11-C15-S16-N17 49° | 0.039
- 3: C1-C2-C3-C4 -69°; C2-C3-C4-O5 -20°; C3-C4-C6-C7 -75°; C10-C11-P12-C13 159°; C11-C15-S16-N17 68° | 0.086
- 4: C1-C2-C3-C4 -68°; C2-C3-C4-O5 -25°; C3-C4-C6-C7 -69°; C10-C11-P12-C13 113°; C11-C15-S16-N17 72° | 0.096
- 5: C1-C2-C3-C4 177°; C2-C3-C4-O5 -65°; C3-C4-C6-C7 -61°; C10-C11-P12-C13 121°; C11-C15-S16-N17 -56° | 0.164